# Isomers, computed (isolated molecules, 298.15 K)

## C11H13N3OS (±3 kJ/mol)

| isomer | ΔH relative to the lowest isomer listed (kJ/mol) |
| --- | --- |
| CC[C@H]1Cc2nc([C@@H](O)C#N)c(N)cc2S1 | 0.0 |
| CC(=O)NN[C@H]1CCc2c(C#N)csc2C1 | 45.4 |
| CC(C)(C)c1nccc2snc(/C=N\O)c12 | 174.0 |

## C9H17NS2 (±0.9 kJ/mol)

| isomer | ΔH relative to the lowest isomer listed (kJ/mol) |
| --- | --- |
| N[C@H]1CC[C@@H]2CCCCS[C@H]2S1 | 0.0 |
| N[C@H]1CC[C@H]2CCCCS[C@@H]2S1 | 5.6 |
| N[C@H]1CC[C@@H]2CCCCS[C@@H]2S1 | 8.0 |
| N[C@H]1CC[C@H]2CCCCS[C@H]2S1 | 8.1 |